## Tautomeric equilibria, calculated (gas phase, 298.15 K, ±0.3 to 0.7 kcal/mol)

tautomer A	tautomer B	ΔH (A to B) (kcal/mol)	ΔG (A to B) (kcal/mol)	B at equilibrium (%)
C=C(O)NC1COC(C#N)C1	CC(=O)NC1COC(C#N)C1	-25.4	-26.2	>99
CC(O)=NC1COC(C#N)C1	CC(=O)NC1COC(C#N)C1	-13.2	-12.7	>99
C#CCC1=C(O)OCC1N(C)C	C#CCC1C(=O)OCC1N(C)C	-21.5	-20.7	>99
COC1CC(Cl)=C(O)O1	COC1CC(Cl)C(=O)O1	-22.7	-22.3	>99
C=C(O)OC1CCC(C#N)CC1S(C)(=O)=O	CC(=O)OC1CCC(C#N)CC1S(C)(=O)=O	-24.9	-25.2	>99
N=C(O)CCCO	NC(=O)CCCO	-12.8	-13.1	>99
NC(O)=CCCO	NC(=O)CCCO	-22.6	-22.7	>99
C=C(O)OCC(=O)C=Cc1ccc(C)cc1	CC(=O)OCC(=O)C=Cc1ccc(C)cc1	-26.2	-27.2	>99
CC(=O)OC=C(O)C=Cc1ccc(C)cc1	CC(=O)OCC(=O)C=Cc1ccc(C)cc1	-8.5	-9.0	>99
C=C(O)OC=C(O)C=Cc1ccc(C)cc1	CC(=O)OCC(=O)C=Cc1ccc(C)cc1	-33.6	-34.3	>99
CCC1=C(c2ccc(Cl)cc2)C(=O)NC1=O	C=CC1C(=O)NC(=O)C1c1ccc(Cl)cc1	9.3	9.4	<1
CCC1=C(c2ccc(Cl)cc2)C(O)=NC1=O	C=CC1C(=O)NC(=O)C1c1ccc(Cl)cc1	-11.0	-11.0	>99
CCC1=C(c2ccc(Cl)cc2)C(=O)N=C1O	C=CC1C(=O)NC(=O)C1c1ccc(Cl)cc1	-10.5	-10.5	>99
C=CC1=C(O)NC(=O)C1c1ccc(Cl)cc1	C=CC1C(=O)NC(=O)C1c1ccc(Cl)cc1	-16.0	-15.9	>99
CC(C(N)=O)C(O)=NC=[N+]([O-])O	CC(C(N)=O)C(=O)NC[N+](=O)[O-]	-20.8	-21.0	>99
CC(C(N)=O)=C(O)NC=[N+]([O-])O	CC(C(N)=O)C(=O)NC[N+](=O)[O-]	-22.8	-22.2	>99
CC(C(=O)NC=[N+]([O-])O)=C(N)O	CC(C(N)=O)C(=O)NC[N+](=O)[O-]	-18.4	-18.2	>99
CC(C(N)=O)C(=O)NC=[N+]([O-])O	CC(C(N)=O)C(=O)NC[N+](=O)[O-]	-11.8	-11.1	>99
C=C(S)c1ccc([N+](=O)[O-])cc1	CC(=S)c1ccc([N+](=O)[O-])cc1	-2.5	-2.4	98
C=C(O)NC1CCCC(C)N1	CC(=O)NC1CCCC(C)N1	-23.7	-25.4	>99
CC=c1ncc(=C(N)O)cn1	CCc1ncc(C(N)=O)cn1	-36.5	-36.4	>99
CC=C1N=CC(C(N)=O)=CN1	CCc1ncc(C(N)=O)cn1	-19.3	-19.2	>99
CC=C1N=CC(C(=N)O)=CN1	CCc1ncc(C(N)=O)cn1	-30.7	-30.9	>99
CCc1ncc(C(=N)O)cn1	CCc1ncc(C(N)=O)cn1	-11.3	-11.7	>99
CC=C1NC=C(C(C)(F)CCN(C)C)NC1=N	CCc1ncc(C(C)(F)CCN(C)C)nc1N	-21.4	-21.4	>99
CC=C1NC=C(C(C)(F)CCN(C)C)N=C1N	CCc1ncc(C(C)(F)CCN(C)C)nc1N	-17.3	-16.5	>99
CCc1ncc(C(C)(F)CCN(C)C)[nH]c1=N	CCc1ncc(C(C)(F)CCN(C)C)nc1N	-10.7	-11.3	>99